Enthalpies of homolysis (calculated, isolated molecules, 298.15 K, from a machine-learned potential, ±3 kJ/mol):

**CC(C)(C)c1cccc(C=CCBr)c1**

{"bond": "C-C", "radicals_formed": "methyl radical ([CH3]) + C[C](C)c1cccc(C=CCBr)c1", "enthalpy_of_homolysis_kj_per_mol": 318.1}
{"bond": "C-C", "radicals_formed": "tert-butyl radical (C[C](C)C) + BrCC=Cc1c[c]ccc1", "enthalpy_of_homolysis_kj_per_mol": 412.3}
{"bond": "C-C", "radicals_formed": "CC(C)(C)c1c[c]ccc1 + [CH]=CCBr", "enthalpy_of_homolysis_kj_per_mol": 491.5}
{"bond": "C-C", "radicals_formed": "[CH]=Cc1cccc(C(C)(C)C)c1 + [CH2]Br", "enthalpy_of_homolysis_kj_per_mol": 428.0}
{"bond": "C-Br", "radicals_formed": "[CH2]C=Cc1cccc(C(C)(C)C)c1 + bromine atom ([Br])", "enthalpy_of_homolysis_kj_per_mol": 218.1}
{"bond": "C-H", "radicals_formed": "[CH2]C(C)(C)c1cccc(C=CCBr)c1 + hydrogen atom ([H])", "enthalpy_of_homolysis_kj_per_mol": 428.3}
{"bond": "C-H", "radicals_formed": "CC(C)(C)c1[c]ccc(C=CCBr)c1 + hydrogen atom ([H])", "enthalpy_of_homolysis_kj_per_mol": 467.2}
{"bond": "C-H", "radicals_formed": "CC(C)(C)c1c[c]cc(C=CCBr)c1 + hydrogen atom ([H])", "enthalpy_of_homolysis_kj_per_mol": 470.4}
{"bond": "C-H", "radicals_formed": "CC(C)(C)c1cc[c]c(C=CCBr)c1 + hydrogen atom ([H])", "enthalpy_of_homolysis_kj_per_mol": 470.7}
{"bond": "C-H", "radicals_formed": "CC(C)(C)c1cccc([C]=CCBr)c1 + hydrogen atom ([H])", "enthalpy_of_homolysis_kj_per_mol": 436.7}
{"bond": "C-H", "radicals_formed": "CC(C)(C)c1cccc(C=[C]CBr)c1 + hydrogen atom ([H])", "enthalpy_of_homolysis_kj_per_mol": 448.6}
{"bond": "C-H", "radicals_formed": "CC(C)(C)c1cccc(C=C[CH]Br)c1 + hydrogen atom ([H])", "enthalpy_of_homolysis_kj_per_mol": 344.1}
{"bond": "C-H", "radicals_formed": "CC(C)(C)c1[c]c(C=CCBr)ccc1 + hydrogen atom ([H])", "enthalpy_of_homolysis_kj_per_mol": 462.9}

**CC(C)(C)c1cccc(C=CCC#N)c1**

{"bond": "C-C", "radicals_formed": "methyl radical ([CH3]) + C[C](C)c1cccc(C=CCC#N)c1", "enthalpy_of_homolysis_kj_per_mol": 317.6}
{"bond": "C-C", "radicals_formed": "tert-butyl radical (C[C](C)C) + N#CCC=Cc1c[c]ccc1", "enthalpy_of_homolysis_kj_per_mol": 412.2}
{"bond": "C-C", "radicals_formed": "CC(C)(C)c1c[c]ccc1 + [CH]=CCC#N", "enthalpy_of_homolysis_kj_per_mol": 492.2}
{"bond": "C-C", "radicals_formed": "[CH]=Cc1cccc(C(C)(C)C)c1 + [CH2]C#N", "enthalpy_of_homolysis_kj_per_mol": 397.9}
{"bond": "C-C", "radicals_formed": "[CH2]C=Cc1cccc(C(C)(C)C)c1 + [C]#N", "enthalpy_of_homolysis_kj_per_mol": 424.0}
{"bond": "C-H", "radicals_formed": "[CH2]C(C)(C)c1cccc(C=CCC#N)c1 + hydrogen atom ([H])", "enthalpy_of_homolysis_kj_per_mol": 429.3}
{"bond": "C-H", "radicals_formed": "CC(C)(C)c1[c]ccc(C=CCC#N)c1 + hydrogen atom ([H])", "enthalpy_of_homolysis_kj_per_mol": 467.4}
{"bond": "C-H", "radicals_formed": "CC(C)(C)c1c[c]cc(C=CCC#N)c1 + hydrogen atom ([H])", "enthalpy_of_homolysis_kj_per_mol": 470.1}
{"bond": "C-H", "radicals_formed": "CC(C)(C)c1cc[c]c(C=CCC#N)c1 + hydrogen atom ([H])", "enthalpy_of_homolysis_kj_per_mol": 469.3}
{"bond": "C-H", "radicals_formed": "CC(C)(C)c1cccc([C]=CCC#N)c1 + hydrogen atom ([H])", "enthalpy_of_homolysis_kj_per_mol": 438.5}
{"bond": "C-H", "radicals_formed": "CC(C)(C)c1cccc(C=[C]CC#N)c1 + hydrogen atom ([H])", "enthalpy_of_homolysis_kj_per_mol": 460.7}
{"bond": "C-H", "radicals_formed": "CC(C)(C)c1cccc(C=C[CH]C#N)c1 + hydrogen atom ([H])", "enthalpy_of_homolysis_kj_per_mol": 322.7}
{"bond": "C-H", "radicals_formed": "CC(C)(C)c1[c]c(C=CCC#N)ccc1 + hydrogen atom ([H])", "enthalpy_of_homolysis_kj_per_mol": 462.1}

**CC(C)(C)c1cccc(C=CCC(F)(F)F)c1**

{"bond": "C-C", "radicals_formed": "methyl radical ([CH3]) + C[C](C)c1cccc(C=CCC(F)(F)F)c1", "enthalpy_of_homolysis_kj_per_mol": 318.9}
{"bond": "C-C", "radicals_formed": "tert-butyl radical (C[C](C)C) + FC(F)(F)CC=Cc1c[c]ccc1", "enthalpy_of_homolysis_kj_per_mol": 412.3}
{"bond": "C-C", "radicals_formed": "CC(C)(C)c1c[c]ccc1 + [CH]=CCC(F)(F)F", "enthalpy_of_homolysis_kj_per_mol": 489.8}
{"bond": "C-C", "radicals_formed": "[CH]=Cc1cccc(C(C)(C)C)c1 + [CH2]C(F)(F)F", "enthalpy_of_homolysis_kj_per_mol": 439.0}
{"bond": "C-C", "radicals_formed": "[CH2]C=Cc1cccc(C(C)(C)C)c1 + F[C](F)F", "enthalpy_of_homolysis_kj_per_mol": 342.9}
{"bond": "C-F", "radicals_formed": "CC(C)(C)c1cccc(C=CC[C](F)F)c1 + fluorine atom ([F])", "enthalpy_of_homolysis_kj_per_mol": 535.0}
{"bond": "C-H", "radicals_formed": "[CH2]C(C)(C)c1cccc(C=CCC(F)(F)F)c1 + hydrogen atom ([H])", "enthalpy_of_homolysis_kj_per_mol": 428.1}
{"bond": "C-H", "radicals_formed": "CC(C)(C)c1[c]ccc(C=CCC(F)(F)F)c1 + hydrogen atom ([H])", "enthalpy_of_homolysis_kj_per_mol": 467.4}
{"bond": "C-H", "radicals_formed": "CC(C)(C)c1c[c]cc(C=CCC(F)(F)F)c1 + hydrogen atom ([H])", "enthalpy_of_homolysis_kj_per_mol": 470.8}
{"bond": "C-H", "radicals_formed": "CC(C)(C)c1cc[c]c(C=CCC(F)(F)F)c1 + hydrogen atom ([H])", "enthalpy_of_homolysis_kj_per_mol": 473.9}
{"bond": "C-H", "radicals_formed": "CC(C)(C)c1cccc([C]=CCC(F)(F)F)c1 + hydrogen atom ([H])", "enthalpy_of_homolysis_kj_per_mol": 436.4}
{"bond": "C-H", "radicals_formed": "CC(C)(C)c1cccc(C=[C]CC(F)(F)F)c1 + hydrogen atom ([H])", "enthalpy_of_homolysis_kj_per_mol": 459.1}
{"bond": "C-H", "radicals_formed": "CC(C)(C)c1cccc(C=C[CH]C(F)(F)F)c1 + hydrogen atom ([H])", "enthalpy_of_homolysis_kj_per_mol": 347.1}
{"bond": "C-H", "radicals_formed": "CC(C)(C)c1[c]c(C=CCC(F)(F)F)ccc1 + hydrogen atom ([H])", "enthalpy_of_homolysis_kj_per_mol": 462.9}

**CC(C)(C)c1cccc(C=CCC(N)=O)c1**

{"bond": "C-C", "radicals_formed": "methyl radical ([CH3]) + C[C](C)c1cccc(C=CCC(N)=O)c1", "enthalpy_of_homolysis_kj_per_mol": 317.6}
{"bond": "C-C", "radicals_formed": "tert-butyl radical (C[C](C)C) + NC(=O)CC=Cc1c[c]ccc1", "enthalpy_of_homolysis_kj_per_mol": 412.3}
{"bond": "C-C", "radicals_formed": "CC(C)(C)c1c[c]ccc1 + [CH]=CCC(N)=O", "enthalpy_of_homolysis_kj_per_mol": 491.4}
{"bond": "C-C", "radicals_formed": "[CH]=Cc1cccc(C(C)(C)C)c1 + [CH2]C(N)=O", "enthalpy_of_homolysis_kj_per_mol": 415.1}
{"bond": "C-C", "radicals_formed": "[CH2]C=Cc1cccc(C(C)(C)C)c1 + N[C]=O", "enthalpy_of_homolysis_kj_per_mol": 287.3}
{"bond": "C-N", "radicals_formed": "CC(C)(C)c1cccc(C=CC[C]=O)c1 + amino radical ([NH2])", "enthalpy_of_homolysis_kj_per_mol": 415.1}
{"bond": "C-H", "radicals_formed": "[CH2]C(C)(C)c1cccc(C=CCC(N)=O)c1 + hydrogen atom ([H])", "enthalpy_of_homolysis_kj_per_mol": 428.4}
{"bond": "C-H", "radicals_formed": "CC(C)(C)c1[c]ccc(C=CCC(N)=O)c1 + hydrogen atom ([H])", "enthalpy_of_homolysis_kj_per_mol": 467.4}
{"bond": "C-H", "radicals_formed": "CC(C)(C)c1c[c]cc(C=CCC(N)=O)c1 + hydrogen atom ([H])", "enthalpy_of_homolysis_kj_per_mol": 470.8}
{"bond": "C-H", "radicals_formed": "CC(C)(C)c1cc[c]c(C=CCC(N)=O)c1 + hydrogen atom ([H])", "enthalpy_of_homolysis_kj_per_mol": 473.8}
{"bond": "C-H", "radicals_formed": "CC(C)(C)c1cccc([C]=CCC(N)=O)c1 + hydrogen atom ([H])", "enthalpy_of_homolysis_kj_per_mol": 437.0}
{"bond": "C-H", "radicals_formed": "CC(C)(C)c1cccc(C=[C]CC(N)=O)c1 + hydrogen atom ([H])", "enthalpy_of_homolysis_kj_per_mol": 452.1}
{"bond": "C-H", "radicals_formed": "CC(C)(C)c1cccc(C=C[CH]C(N)=O)c1 + hydrogen atom ([H])", "enthalpy_of_homolysis_kj_per_mol": 325.8}
{"bond": "N-H", "radicals_formed": "CC(C)(C)c1cccc(C=CCC([NH])=O)c1 + hydrogen atom ([H])", "enthalpy_of_homolysis_kj_per_mol": 474.2}
{"bond": "C-H", "radicals_formed": "CC(C)(C)c1[c]c(C=CCC(N)=O)ccc1 + hydrogen atom ([H])", "enthalpy_of_homolysis_kj_per_mol": 462.5}